Distorted molecules: calculated positions (Å), displacements from the relaxed shape (Å), forces (eV/Å, ±0.009) and work on the way back, half of force times distance (eV); atoms in the order of the SMILES, hydrogens last

**Cl/C=C\[C@H]1C[C@@H]1c1ccc(Cl)cc1**

{"atoms": ["Cl", "C", "C", "C", "C", "C", "C", "C", "C", "C", "Cl", "C", "C", "H", "H", "H", "H", "H", "H", "H", "H", "H", "H"],
 "positions": [[1.844, -0.491, 3.939], [2.086, 1.208, 3.125], [1.342, 1.646, 2.11], [0.246, 0.922, 1.458], [-0.904, 1.698, 0.876], [0.086, 1.053, -0.049], [-0.275, -0.134, -0.86], [-1.197, -1.085, -0.417], [-1.513, -2.192, -1.192], [-0.904, -2.354, -2.429], [-1.298, -3.731, -3.402], [0.017, -1.428, -2.893], [0.324, -0.325, -2.105], [2.882, 1.784, 3.564], [1.578, 2.636, 1.733], [0.019, -0.053, 1.862], [-0.878, 2.774, 0.968], [-1.888, 1.258, 0.938], [0.79, 1.721, -0.527], [-1.679, -0.972, 0.545], [-2.227, -2.924, -0.844], [0.484, -1.568, -3.857], [1.042, 0.4, -2.466]],
 "displacements": [[-0.022, -0.154, 0.073], [0.0, 0.0, 0.0], [0.0, 0.0, 0.0], [0.0, 0.0, 0.0], [0.0, 0.0, 0.0], [0.0, 0.0, 0.0], [0.0, 0.0, 0.0], [0.0, 0.0, 0.0], [0.0, 0.0, 0.0], [0.0, 0.0, 0.0], [0.0, 0.0, 0.0], [0.0, 0.0, 0.0], [0.0, 0.0, 0.0], [0.0, 0.0, 0.0], [0.0, 0.0, 0.0], [0.0, 0.0, 0.0], [0.0, 0.0, 0.0], [0.0, 0.0, 0.0], [0.0, 0.0, 0.0], [0.0, 0.0, 0.0], [0.0, 0.0, 0.0], [0.0, 0.0, 0.0], [0.0, 0.0, 0.0]],
 "forces": [[0.308, 2.427, -1.199], [-0.354, -1.622, 0.655], [-0.071, -0.556, 0.278], [-0.028, 0.004, -0.027], [0.022, 0.045, 0.001], [0.006, 0.018, -0.013], [0.0, -0.031, -0.001], [0.02, 0.011, -0.016], [-0.036, -0.009, 0.03], [0.011, -0.01, -0.021], [0.001, 0.005, 0.009], [-0.002, 0.001, -0.012], [0.0, 0.026, 0.009], [0.044, -0.291, 0.226], [0.056, 0.011, 0.048], [0.028, 0.001, 0.03], [0.0, -0.014, -0.005], [-0.009, -0.011, 0.007], [-0.008, -0.004, 0.0], [-0.003, 0.0, 0.004], [0.013, 0.006, -0.007], [0.001, 0.002, 0.004], [-0.001, -0.009, 0.0]],
 "work": [[0.234], [0.0], [0.0], [0.0], [0.0], [0.0], [0.0], [0.0], [0.0], [0.0], [0.0], [0.0], [0.0], [0.0], [0.0], [0.0], [0.0], [0.0], [0.0], [0.0], [0.0], [0.0], [0.0]]}

Sum of the work: 0.234 eV. Energy above the relaxed shape: 0.271 eV

**FC(F)(F)OCC(=S)OCCl**

{"atoms": ["F", "C", "F", "F", "O", "C", "C", "S", "O", "C", "Cl", "H", "H", "H", "H"],
 "positions": [[1.794, -0.049, 1.088], [1.878, -1.21, 0.472], [3.044, -1.323, -0.091], [1.929, -2.075, 1.488], [0.943, -1.451, -0.383], [-0.369, -1.335, 0.132], [-0.997, 0.064, 0.238], [-2.004, 0.517, 1.345], [-0.358, 0.848, -0.767], [-0.881, 2.16, -0.838], [-2.367, 2.26, -1.748], [-0.997, -1.811, -0.62], [-0.586, -1.8, 1.114], [-0.967, 2.606, 0.12], [-0.1, 2.642, -1.557]],
 "displacements": [[-0.011, 0.001, -0.024], [-0.023, 0.022, -0.019], [-0.007, -0.044, 0.059], [0.02, 0.09, 0.041], [0.026, -0.027, 0.018], [0.035, -0.002, 0.001], [-0.071, -0.02, 0.011], [-0.005, -0.017, -0.007], [0.07, 0.021, -0.001], [-0.03, -0.006, 0.036], [0.021, -0.02, -0.003], [0.033, 0.064, -0.045], [-0.114, 0.008, 0.008], [0.023, 0.001, 0.012], [-0.004, -0.026, -0.093]],
 "forces": [[-0.298, 1.456, -0.146], [1.944, -0.46, 2.304], [0.963, 0.408, -1.247], [-0.684, -1.129, 0.64], [-1.786, -0.018, -0.99], [-2.103, 0.083, 0.199], [3.98, -0.007, -2.478], [-1.417, 0.52, 1.036], [-2.179, -0.756, 1.852], [2.949, 0.392, -3.114], [-0.714, -0.107, 0.039], [0.084, -0.338, 0.049], [0.814, -0.095, -0.615], [-0.187, 0.427, 0.689], [-1.363, -0.376, 1.782]],
 "work": [[-0.004], [0.049], [0.049], [0.045], [0.032], [0.037], [0.155], [0.005], [0.085], [0.101], [0.006], [0.011], [0.049], [-0.002], [0.075]]}

Sum of the work: 0.693 eV. Energy above the relaxed shape: 0.700 eV